Calculated geometry (isolated molecules, Å, at the energy minimum):

OCCc1ccc(-c2ccco2)s1, C10H10O2S:

23
OCCc1ccc(-c2ccco2)s1
H 1.71 0.38 5.01
H -0.05 0.86 -3.48
H -0.20 -2.69 -1.06
C 0.01 -0.02 0.94
C -0.26 -1.70 -0.64
C 0.75 2.05 3.88
C 0.36 0.68 2.15
O 0.78 -1.02 -3.74
H 1.14 -1.06 -2.85
C -0.35 -0.17 -3.71
H -0.27 2.76 2.00
H 0.80 2.91 4.52
S -0.79 0.78 -0.36
C 0.23 -1.34 0.64
H -0.77 -0.19 -4.71
O 0.99 -0.04 3.12
H -1.71 -1.65 -2.96
C 0.19 1.97 2.56
H 0.71 -2.02 1.33
C 1.22 0.81 4.16
C -0.85 -0.66 -1.31
H -2.27 0.01 -2.76
C -1.39 -0.64 -2.70

Rotational constants (GHz): 2.165, 0.337, 0.316

OCCc1ccc(B(O)O)s1, C6H9BO3S:

20
OCCc1ccc(B(O)O)s1
C 0.36 2.70 1.41
H -0.58 2.88 0.87
C 0.79 0.61 0.09
H 0.79 3.66 1.69
H 1.53 2.56 -0.39
S -0.32 0.44 -1.20
H -0.22 1.14 2.39
C -0.50 -1.25 -0.96
H 1.68 -0.72 1.54
H -2.65 -2.06 -3.38
C 0.27 -1.65 0.11
C 1.01 -0.60 0.71
O -2.11 -1.46 -2.87
O -1.60 -3.44 -1.72
H 2.27 1.81 1.02
B -1.43 -2.09 -1.87
H 0.33 -2.67 0.45
O 0.13 2.00 2.62
C 1.33 1.95 0.49
H -1.09 -3.82 -1.00

Rotational constants (GHz): 2.292, 0.485, 0.444